## Electron affinities of radicals (calculated, gas phase, 298.15 K, from a machine-learned potential, ±2 kJ/mol)

radical,anion,electron affinity (kJ/mol)
[NH]Cc1ccc(O)cc1,[NH-]Cc1ccc(O)cc1,100
Cc1ccc(C[O])cc1,Cc1ccc(C[O-])cc1,204
NCc1ccc([O])cc1,NCc1ccc([O-])cc1,224